Conformers, calculated (isolated molecules, atoms numbered as in the SMILES, hydrogens last, ±0.004 eV)

**CCC(C)(C)[C@@H]1[C@H](O)CCC[C@H]1[N+](=O)[O-]**

conformer  shape                                                                                                                                    energy above the lowest (eV)
1          C1-C2-C3-C4 -64°; C2-C3-C6-C7 -156°; C6-C7-O8-H29 72°; C11-C12-N13-O14 62°; C3 on C6 equatorial; O8 on C7 axial; N13 on C12 equatorial   0.000
2          C1-C2-C3-C4 65°; C2-C3-C6-C7 84°; C6-C7-O8-H29 -179°; C11-C12-N13-O14 62°; C3 on C6 equatorial; O8 on C7 axial; N13 on C12 equatorial    0.016
3          C1-C2-C3-C4 50°; C2-C3-C6-C7 -154°; C6-C7-O8-H29 -178°; C11-C12-N13-O14 61°; C3 on C6 equatorial; O8 on C7 axial; N13 on C12 equatorial  0.033
4          C1-C2-C3-C4 62°; C2-C3-C6-C7 83°; C6-C7-O8-H29 -86°; C11-C12-N13-O14 61°; C3 on C6 equatorial; O8 on C7 axial; N13 on C12 equatorial     0.085
5          C1-C2-C3-C4 66°; C2-C3-C6-C7 -38°; C6-C7-O8-H29 -80°; C11-C12-N13-O14 61°; C3 on C6 equatorial; O8 on C7 axial; N13 on C12 equatorial    0.106

**CCC(C)(C)[C@H]1[C@H](O)CCC[C@@H]1[N+](=O)[O-]**

conformer  shape                                                                                                                                         energy above the lowest (eV)
1          C1-C2-C3-C4 -173°; C2-C3-C6-C7 83°; C6-C7-O8-H29 -172°; C11-C12-N13-O14 95°; C3 on C6 equatorial; O8 on C7 equatorial; N13 on C12 equatorial  0.000
2          C1-C2-C3-C4 61°; C2-C3-C6-C7 -35°; C6-C7-O8-H29 -68°; C11-C12-N13-O14 94°; C3 on C6 equatorial; O8 on C7 equatorial; N13 on C12 equatorial    0.014
3          C1-C2-C3-C4 -54°; C2-C3-C6-C7 -174°; C6-C7-O8-H29 57°; C11-C12-N13-O14 97°                                                                    0.047
4          C1-C2-C3-C4 64°; C2-C3-C6-C7 -55°; C6-C7-O8-H29 178°; C11-C12-N13-O14 98°                                                                     0.056
5          C1-C2-C3-C4 -69°; C2-C3-C6-C7 62°; C6-C7-O8-H29 -59°; C11-C12-N13-O14 99°                                                                     0.072

**O=Cc1cc(O)cc(S)c1**

conformer  shape                                                      energy above the lowest (eV)
1          O1-C2-C3-C4 0°; C4-C5-O6-H13 0°; C7-C8-S9-H15 0°           0.000
2          O1-C2-C3-C4 -180°; C4-C5-O6-H13 -180°; C7-C8-S9-H15 -180°  0.018
3          O1-C2-C3-C4 0°; C4-C5-O6-H13 -180°; C7-C8-S9-H15 0°        0.045